Reaction enthalpies from bond strengths (calculated, isolated molecules, 298.15 K, bond dissociation enthalpies in kcal/mol, ±0.5 kcal/mol):

O=[N+]([O-])c1ccc(C=CBr)cc1 + hydrogen ([H][H]) -> C=Cc1ccc([N+](=O)[O-])cc1 + hydrogen bromide (Br)
Broken: C-Br in O=[N+]([O-])c1ccc(C=CBr)cc1 79.4, H-H in hydrogen ([H][H]) 104.1
Formed: C-H in C=Cc1ccc([N+](=O)[O-])cc1 111.0, Br-H in hydrogen bromide (Br) 87.2
ΔH = 183.5 - 198.2 = -14.7 kcal/mol